Calculated geometry (gas phase, Å, at the energy minimum):

22
C9H12O
C -2.20 2.48 1.06
C -0.63 0.48 0.75
C 0.73 -1.28 -1.23
C -1.30 1.43 1.65
H -0.85 3.41 2.56
C 1.52 -2.31 -1.97
H 3.17 -1.09 -2.46
H -0.34 0.88 -0.22
H -0.09 3.14 0.92
C -0.87 2.88 1.62
C 0.28 -1.76 0.14
H -0.67 -1.22 2.00
H 3.24 -2.84 -3.06
H 1.30 -0.36 -1.13
H -1.58 1.03 2.62
O 0.45 -2.91 0.49
C -0.38 -0.80 1.04
H -0.18 -1.02 -1.79
H -2.32 2.48 -0.01
H 1.09 -3.30 -2.04
H -3.09 2.74 1.62
C 2.71 -2.06 -2.53
SMILES: C=CCC(=O)/C=C/C1CC1